Computed positions (bohr) and forces (hartree/bohr, ±0.00018), distorted molecules. Atoms in the order of the SMILES, hydrogens last

C=C(C)c1cccc(B(O)O)c1

Energy above the relaxed shape: 0.0143 hartree

Positions:
C1 -2.572 3.456 4.630
C2 -0.707 2.151 3.524
C3 1.617 1.431 4.990
C4 -0.857 1.330 0.851
C5 -2.373 2.610 -0.900
C6 -2.412 1.705 -3.259
C7 -1.159 -0.284 -4.195
C8 0.397 -1.587 -2.507
B9 1.964 -3.919 -3.384
O10 1.754 -4.669 -5.850
O11 3.474 -5.096 -1.646
C12 0.531 -0.745 -0.004
H13 -2.410 4.058 6.575
H14 -4.301 3.923 3.649
H15 1.598 2.312 6.848
H16 1.724 -0.609 5.257
H17 3.327 2.006 3.998
H18 -3.403 4.276 -0.314
H19 -3.706 2.834 -4.711
H20 -1.274 -0.905 -6.139
H21 2.747 -6.111 -6.307
H22 4.407 -6.516 -2.269
H23 1.744 -1.757 1.290

Forces:
C1 -0.0001 0.0001 -0.0001
C2 0.0012 -0.0008 0.0002
C3 -0.0006 0.0006 0.0008
C4 0.0014 0.0013 0.0086
C5 0.0134 0.0012 0.0463
C6 -0.0767 0.0665 -0.0854
C7 0.0297 -0.0382 0.0020
C8 0.0053 -0.0067 -0.0007
B9 0.0009 -0.0007 0.0006
O10 0.0001 0.0000 0.0004
O11 0.0003 -0.0006 -0.0005
C12 0.0000 -0.0001 -0.0003
H13 -0.0001 0.0000 -0.0001
H14 0.0000 -0.0001 0.0000
H15 0.0000 -0.0001 -0.0003
H16 0.0000 -0.0003 0.0001
H17 0.0003 0.0001 -0.0003
H18 -0.0003 -0.0015 -0.0041
H19 0.0280 -0.0245 0.0314
H20 -0.0024 0.0033 0.0009
H21 -0.0002 0.0003 0.0001
H22 -0.0002 0.0003 0.0002
H23 0.0000 -0.0001 0.0001

COC/C=C/C=C\C=C/c1ccc(Cl)cc1

Energy above the relaxed shape: 0.0668 hartree

Positions:
C1 9.329 3.911 -0.410
O2 8.566 6.229 0.715
C3 6.122 6.736 0.013
C4 4.340 5.215 1.523
C5 2.538 3.517 0.478
C6 0.722 2.120 1.979
C7 -1.165 0.683 0.868
C8 -1.693 0.467 -1.524
C9 -3.298 -1.254 -2.575
C10 -4.499 -3.467 -1.461
C11 -7.046 -4.083 -1.980
C12 -8.369 -5.955 -0.919
C13 -7.051 -7.400 1.078
Cl14 -8.639 -9.917 2.503
C15 -4.574 -6.773 1.860
C16 -3.360 -4.820 0.539
H17 11.452 3.717 0.027
H18 8.448 2.194 0.643
H19 9.040 3.591 -2.444
H20 5.665 6.587 -2.020
H21 5.923 8.709 0.625
H22 4.454 5.250 3.605
H23 2.455 3.621 -1.532
H24 1.040 2.215 4.018
H25 -2.219 -0.471 2.398
H26 -0.970 1.873 -2.792
H27 -3.804 -0.993 -4.661
H28 -7.857 -2.973 -3.480
H29 -10.192 -6.488 -1.348
H30 -3.927 -7.949 3.278
H31 -1.507 -4.458 1.054

Forces:
C1 0.0395 -0.0435 0.0448
O2 0.0301 -0.0259 -0.0302
C3 -0.0305 0.0311 0.0138
C4 -0.0560 -0.0576 -0.0037
C5 0.0385 0.0546 0.0375
C6 0.0047 -0.0001 -0.0237
C7 0.0312 -0.0050 0.1804
C8 -0.0393 -0.0182 -0.1140
C9 -0.0097 -0.0008 -0.0476
C10 -0.0028 -0.0085 0.0449
C11 0.0226 0.0338 -0.0383
C12 0.0526 -0.0476 0.0701
C13 -0.0097 0.0264 -0.0238
Cl14 0.0046 0.0077 -0.0037
C15 -0.0579 0.0115 -0.0502
C16 -0.0240 -0.0109 -0.0062
H17 -0.0320 0.0049 -0.0109
H18 0.0085 0.0288 -0.0185
H19 -0.0047 0.0149 0.0050
H20 0.0088 -0.0009 0.0048
H21 -0.0073 0.0002 -0.0086
H22 0.0040 0.0043 -0.0117
H23 -0.0045 -0.0087 -0.0137
H24 -0.0075 -0.0040 -0.0068
H25 0.0110 0.0178 -0.0331
H26 0.0032 0.0041 -0.0066
H27 0.0093 -0.0015 0.0311
H28 -0.0084 0.0019 -0.0028
H29 -0.0359 -0.0059 -0.0119
H30 0.0276 -0.0131 0.0272
H31 0.0341 0.0103 0.0064

CC(=O)Nc1cc(NC(C)=O)[nH]n1

Energy above the relaxed shape: 0.0055 hartree

Positions:
C1 5.254 1.337 7.297
C2 4.167 0.650 4.752
O3 5.447 -0.287 3.088
N4 1.661 1.186 4.464
C5 0.245 0.766 2.289
C6 1.006 -0.277 -0.038
C7 -1.195 -0.220 -1.438
N8 -1.596 -1.022 -3.910
C9 -3.853 -0.894 -5.151
C10 -3.845 -1.876 -7.819
O11 -5.752 -0.043 -4.161
N12 -3.025 0.781 0.010
N13 -2.176 1.410 2.337
H14 6.334 -0.262 7.995
H15 3.826 1.859 8.679
H16 6.553 2.914 7.045
H17 0.702 1.953 5.913
H18 2.845 -0.944 -0.560
H19 -0.091 -1.738 -4.813
H20 -2.157 -2.520 -8.375
H21 -4.446 -0.361 -9.071
H22 -5.229 -3.390 -7.955
H23 -4.829 1.043 -0.531

Forces:
C1 0.0006 0.0009 -0.0006
C2 0.0006 -0.0002 0.0002
O3 0.0000 0.0001 0.0000
N4 -0.0006 0.0004 0.0005
C5 0.0002 -0.0004 -0.0009
C6 -0.0010 0.0004 0.0005
C7 0.0004 0.0000 0.0005
N8 -0.0002 0.0003 0.0004
C9 -0.0021 -0.0001 -0.0013
C10 -0.0622 0.0231 0.0204
O11 -0.0003 0.0005 0.0011
N12 -0.0001 -0.0002 -0.0005
N13 0.0001 -0.0001 0.0001
H14 0.0002 -0.0004 0.0001
H15 -0.0003 0.0001 0.0002
H16 -0.0005 -0.0006 0.0001
H17 0.0002 0.0000 -0.0001
H18 0.0005 -0.0002 -0.0002
H19 0.0005 -0.0002 -0.0002
H20 0.0658 -0.0248 -0.0213
H21 -0.0011 0.0002 0.0006
H22 -0.0008 0.0010 0.0004
H23 0.0003 0.0001 0.0002

C#CC/N=C/C=C\CC

Energy above the relaxed shape: 0.1245 hartree

Positions:
C1 -0.856 -3.434 8.178
C2 -0.563 -3.862 6.036
C3 0.664 -4.433 3.623
N4 -1.147 -3.325 1.661
C5 -0.400 -1.692 0.307
C6 -1.810 -0.978 -1.870
C7 -1.308 0.994 -3.189
C8 0.997 2.393 -3.545
C9 1.086 5.307 -3.250
H10 -1.640 -3.061 9.800
H11 0.681 -6.506 3.172
H12 2.560 -3.351 3.561
H13 1.357 -1.160 0.419
H14 -3.840 -1.653 -1.572
H15 -2.725 1.739 -5.098
H16 2.030 2.113 -5.508
H17 2.709 1.971 -2.198
H18 2.710 6.442 -3.629
H19 -0.357 5.920 -4.734
H20 0.173 5.736 -1.556

Forces:
C1 0.0023 0.0025 0.0106
C2 0.0432 -0.0302 -0.0809
C3 -0.0226 0.0317 -0.0257
N4 -0.0363 -0.1201 0.0986
C5 -0.0101 0.0322 -0.0796
C6 -0.0828 -0.0210 0.0538
C7 -0.0369 0.0704 -0.1259
C8 0.1384 0.0236 -0.0022
C9 -0.0755 -0.0111 -0.0547
H10 -0.0311 0.0183 0.0813
H11 0.0092 0.0219 0.0087
H12 -0.0236 -0.0259 -0.0011
H13 0.1037 0.0426 0.0071
H14 0.0291 0.0030 -0.0217
H15 0.0301 -0.0271 0.0647
H16 -0.0304 -0.0064 0.0328
H17 -0.0351 -0.0141 -0.0170
H18 0.0188 -0.0091 0.0022
H19 0.0156 0.0040 0.0162
H20 -0.0061 0.0149 0.0329